# Acidities, computed (gas phase, 298.15 K, machine-learned potential, ±0.5 kcal/mol)

## CN(C)c1ccc(O)nc1

ion formed: atom, deprotonation enthalpy (kcal/mol)
- CN(C)c1ccc([O-])nc1: O, 349.9

## CCC(=O)Nc1cccc(CO)c1

- CCC(=O)[N-]c1cccc(CO)c1: N, 345.2
- C[CH-]C(=O)Nc1cccc(CO)c1: C, 364.7
- CCC(=O)Nc1cccc(C[O-])c1: O, 364.9

## CC(Br)CS

- CC(Br)C[S-]: S, 343.1